Conformers (computed, gas phase, atoms numbered as in the SMILES, hydrogens last, from a machine-learned potential, ±0.1 kcal/mol):

C=C[C@H](C)CN

{"conformer": "1", "shape": "C1-C2-C3-C4 -127°; C2-C3-C5-N6 -63°; C3-C5-N6-H16 -63°", "delta_e_kcal_per_mol": 0.00}
{"conformer": "2", "shape": "C1-C2-C3-C4 -126°; C2-C3-C5-N6 -65°; C3-C5-N6-H16 59°", "delta_e_kcal_per_mol": 0.02}
{"conformer": "3", "shape": "C1-C2-C3-C4 7°; C2-C3-C5-N6 64°; C3-C5-N6-H16 -53°", "delta_e_kcal_per_mol": 0.62}
{"conformer": "4", "shape": "C1-C2-C3-C4 -121°; C2-C3-C5-N6 -177°; C3-C5-N6-H16 -61°", "delta_e_kcal_per_mol": 1.01}
{"conformer": "5", "shape": "C1-C2-C3-C4 -120°; C2-C3-C5-N6 -177°; C3-C5-N6-H16 168°", "delta_e_kcal_per_mol": 1.06}

17
C=C[C@H](C)CN conformer 1, 0.00 kcal/mol
C -2.08 -0.23 -0.87
C -0.80 0.14 -0.91
C 0.06 0.39 0.29
C 0.71 1.77 0.21
C 1.15 -0.69 0.40
N 0.68 -2.05 0.60
H -2.65 -0.41 -1.77
H -2.59 -0.36 0.08
H -0.31 0.26 -1.87
H -0.56 0.33 1.18
H -0.04 2.56 0.17
H 1.34 1.95 1.08
H 1.33 1.85 -0.68
H 1.82 -0.44 1.22
H 1.76 -0.67 -0.51
H 0.19 -2.12 1.49
H 0.00 -2.30 -0.11

17
C=C[C@H](C)CN conformer 2, 0.02 kcal/mol
C -1.19 -1.38 -1.39
C -0.08 -0.80 -0.92
C -0.05 0.50 -0.17
C 0.92 1.48 -0.84
C 0.36 0.26 1.28
N -0.66 -0.52 1.97
H -1.15 -2.32 -1.92
H -2.16 -0.92 -1.26
H 0.88 -1.29 -1.06
H -1.05 0.93 -0.17
H 0.96 2.42 -0.30
H 1.93 1.06 -0.86
H 0.62 1.68 -1.87
H 1.36 -0.20 1.29
H 0.45 1.23 1.78
H -0.78 -1.41 1.51
H -0.37 -0.72 2.92

17
C=C[C@H](C)CN conformer 3, 0.62 kcal/mol
C 1.22 1.33 -1.19
C 1.07 0.05 -0.86
C -0.20 -0.62 -0.42
C -1.43 0.27 -0.53
C -0.03 -1.18 1.00
N 0.20 -0.20 2.06
H 0.39 2.02 -1.20
H 2.19 1.72 -1.48
H 1.94 -0.60 -0.87
H -0.35 -1.49 -1.07
H -2.32 -0.27 -0.21
H -1.59 0.62 -1.55
H -1.34 1.16 0.10
H -0.91 -1.76 1.26
H 0.81 -1.87 1.00
H 0.97 0.41 1.81
H -0.61 0.40 2.16

17
C=C[C@H](C)CN conformer 4, 1.01 kcal/mol
C 2.24 -1.22 0.29
C 1.47 -0.20 -0.06
C -0.03 -0.23 -0.09
C -0.54 0.07 -1.49
C -0.58 0.78 0.94
N -2.02 0.83 1.10
H 1.82 -2.17 0.58
H 3.32 -1.14 0.29
H 1.93 0.74 -0.36
H -0.36 -1.23 0.21
H -0.23 1.07 -1.81
H -1.63 0.03 -1.54
H -0.15 -0.65 -2.21
H -0.24 1.78 0.66
H -0.14 0.56 1.91
H -2.48 1.08 0.23
H -2.38 -0.09 1.36

N[C@]1(S(N)(=O)=O)OC[C@H]2CC[C@H]21

{"conformer": "1", "shape": "H13-N1-C2-S3 58°; N1-C2-S3-N4 -56°; C2-S3-N4-H15 130°", "delta_e_kcal_per_mol": 0.00}
{"conformer": "2", "shape": "H13-N1-C2-S3 -55°; N1-C2-S3-N4 -64°; C2-S3-N4-H15 71°", "delta_e_kcal_per_mol": 0.88}
{"conformer": "3", "shape": "H13-N1-C2-S3 52°; N1-C2-S3-N4 -165°; C2-S3-N4-H15 99°", "delta_e_kcal_per_mol": 0.96}
{"conformer": "4", "shape": "H13-N1-C2-S3 167°; N1-C2-S3-N4 -54°; C2-S3-N4-H15 53°", "delta_e_kcal_per_mol": 1.21}
{"conformer": "5", "shape": "H13-N1-C2-S3 67°; N1-C2-S3-N4 -61°; C2-S3-N4-H15 -59°", "delta_e_kcal_per_mol": 2.32}

N[C@]1(S(N)(=O)=O)OC[C@H]2CC[C@@H]21

{"conformer": "1", "shape": "H13-N1-C2-S3 66°; N1-C2-S3-N4 -63°; C2-S3-N4-H15 -96°", "delta_e_kcal_per_mol": 0.00}
{"conformer": "2", "shape": "H13-N1-C2-S3 75°; N1-C2-S3-N4 -69°; C2-S3-N4-H15 73°", "delta_e_kcal_per_mol": 0.35}
{"conformer": "3", "shape": "H13-N1-C2-S3 -68°; N1-C2-S3-N4 -63°; C2-S3-N4-H15 59°", "delta_e_kcal_per_mol": 0.96}
{"conformer": "4", "shape": "H13-N1-C2-S3 -60°; N1-C2-S3-N4 63°; C2-S3-N4-H15 114°", "delta_e_kcal_per_mol": 1.87}

N[C@]1(S(N)(=O)=O)OC[C@@H]2CC[C@@H]21

{"conformer": "1", "shape": "H13-N1-C2-S3 -66°; N1-C2-S3-N4 -62°; C2-S3-N4-H15 -66°", "delta_e_kcal_per_mol": 0.00}
{"conformer": "2", "shape": "H13-N1-C2-S3 62°; N1-C2-S3-N4 -60°; C2-S3-N4-H15 133°", "delta_e_kcal_per_mol": 0.40}
{"conformer": "3", "shape": "H13-N1-C2-S3 63°; N1-C2-S3-N4 60°; C2-S3-N4-H15 -56°", "delta_e_kcal_per_mol": 0.91}
{"conformer": "4", "shape": "H13-N1-C2-S3 66°; N1-C2-S3-N4 -53°; C2-S3-N4-H15 -105°", "delta_e_kcal_per_mol": 1.43}
{"conformer": "5", "shape": "H13-N1-C2-S3 88°; N1-C2-S3-N4 -54°; C2-S3-N4-H15 -61°", "delta_e_kcal_per_mol": 2.31}

O=C1C[C@H](S)CCN1CO

{"conformer": "1", "shape": "C3-C4-S5-H14 -63°; C7-N8-C9-O10 90°; N8-C9-O10-H21 70°; hydrogen bond O10-H···O1 2.27 Å", "delta_e_kcal_per_mol": 0.00}
{"conformer": "2", "shape": "C3-C4-S5-H14 55°; C7-N8-C9-O10 89°; N8-C9-O10-H21 70°; hydrogen bond O10-H···O1 2.27 Å", "delta_e_kcal_per_mol": 0.15}
{"conformer": "3", "shape": "C3-C4-S5-H14 -61°; C7-N8-C9-O10 -103°; N8-C9-O10-H21 -68°; hydrogen bond O10-H···O1 2.26 Å", "delta_e_kcal_per_mol": 0.53}
{"conformer": "4", "shape": "C3-C4-S5-H14 54°; C7-N8-C9-O10 -104°; N8-C9-O10-H21 -68°; hydrogen bond O10-H···O1 2.26 Å", "delta_e_kcal_per_mol": 0.74}
{"conformer": "5", "shape": "C3-C4-S5-H14 66°; C7-N8-C9-O10 -85°; N8-C9-O10-H21 -71°", "delta_e_kcal_per_mol": 3.09}

CS[C@]1(Cl)c2cscc2C[C@]2(C)CCSC[C@H]21

{"conformer": "1", "shape": "C1-S2-C3-Cl4 172°; C10 on C11 equatorial; C12 on C11 axial; C3 on C17 equatorial", "delta_e_kcal_per_mol": 0.00}
{"conformer": "2", "shape": "C1-S2-C3-Cl4 58°; C10 on C11 equatorial; C12 on C11 axial; C3 on C17 equatorial", "delta_e_kcal_per_mol": 1.10}
{"conformer": "3", "shape": "C1-S2-C3-Cl4 -67°; C10 on C11 equatorial; C12 on C11 axial; C3 on C17 equatorial", "delta_e_kcal_per_mol": 2.08}